Geometry (computed, isolated molecules, Å, at the energy minimum)

26
C10H14OSi
C 3.687 -0.627 0.239
C 1.663 0.155 -0.817
H -3.977 -1.771 -1.431
C 3.330 0.044 1.403
H -0.998 0.061 2.482
Si -1.364 0.527 1.128
H 1.006 0.191 -1.676
C -1.636 -0.977 0.023
H -2.632 1.288 1.210
C 1.299 0.838 0.346
H -2.272 -1.696 0.541
C -2.236 -0.549 -1.284
C 2.849 -0.569 -0.870
H -0.654 -1.420 -0.154
H -4.236 -0.261 -0.574
H 1.874 1.290 2.365
C 0.001 1.594 0.417
H 0.106 2.485 1.039
C -3.728 -0.709 -1.429
H 3.975 0.006 2.270
H -0.306 1.919 -0.578
H -4.066 -0.250 -2.352
H 3.120 -1.086 -1.780
C 2.145 0.768 1.455
H 4.610 -1.188 0.195
O -1.558 -0.063 -2.167

Structure: CC(=O)C[SiH2]Cc1ccccc1

26
C10H14OS
H 3.023 -1.280 -2.006
H -3.508 -0.214 -0.028
C -0.688 -0.550 -0.748
H -0.680 -1.310 1.840
H 1.086 2.213 3.520
H 0.033 -1.403 -2.593
H -1.153 -1.473 -0.396
C 0.442 -0.931 -1.692
C -3.123 0.707 -0.461
H 2.113 -2.620 -2.739
S -1.915 0.349 -1.745
H 1.214 3.212 1.259
H 0.993 -0.033 -1.998
H -2.686 1.328 0.318
H 0.132 -0.054 3.807
C 0.799 2.223 1.390
O 1.289 -1.824 -1.011
C 0.335 1.517 0.288
C 0.191 0.390 2.823
H 0.372 1.964 -0.697
H -3.939 1.245 -0.937
C -0.200 0.237 0.440
C 2.413 -2.162 -1.792
C -0.270 -0.316 1.715
C 0.727 1.661 2.663
H 3.000 -2.875 -1.220

Structure: COC[C@H](SC)c1ccccc1

32
C12H11N7O2
C -0.020 -1.529 -0.692
N -0.356 0.736 2.795
H -3.582 -3.999 -1.060
N -0.497 0.934 1.496
C 0.543 1.456 3.506
C 1.244 2.647 1.632
C 0.415 -2.393 0.311
H -0.406 2.489 -2.212
H -3.273 -2.990 -2.503
N 1.600 -2.276 0.905
C -1.375 -1.681 -1.279
O -1.915 -0.875 -1.999
H 3.322 -1.150 0.941
C -3.276 -3.023 -1.417
H -3.935 -2.248 -1.036
N 1.324 3.212 -0.442
H 2.081 2.976 3.615
C 0.556 0.555 -2.093
N 0.373 2.264 -0.325
H -0.223 -3.197 0.648
C 1.382 2.436 2.995
N 2.054 -0.390 -0.483
N 1.852 3.469 0.715
O -1.948 -2.833 -0.912
C 0.295 1.866 0.970
H 1.509 0.955 -2.432
C -0.275 1.689 -1.488
H 0.566 1.200 4.554
H 0.000 0.151 -2.934
C 0.859 -0.507 -1.075
H -1.249 1.325 -1.171
C 2.355 -1.270 0.470

Structure: COC(=O)c1cncnc1CCn1nnc2ccnnc21

20
C5H11ClN2O
C -0.081 1.718 -1.015
H -0.629 1.044 -2.866
H -0.852 -2.729 0.715
H -1.793 0.885 -1.734
H 0.948 1.782 -1.386
O -0.734 -1.975 -1.152
N -0.798 0.803 -1.898
Cl 2.104 -0.696 3.026
N -0.141 1.235 0.351
H 1.488 -1.794 0.411
H -0.661 -1.094 -1.557
H -0.115 2.018 0.989
C 0.722 -0.460 1.973
C 0.890 0.298 0.697
H 1.912 0.582 0.458
C -0.696 -1.761 0.241
H -0.503 2.726 -1.021
C 0.627 -1.195 0.677
H -0.190 -0.296 2.527
H -1.500 -1.092 0.564

Structure: NCN[C@H]1[C@H](Cl)[C@H]1CO

20
C5H11ClN2O
H 2.490 0.388 -0.080
H 0.914 -1.666 -0.177
H -1.655 1.732 -1.370
C 1.258 0.915 1.450
H -0.222 2.249 1.085
H 0.168 0.183 -1.734
H 0.848 0.389 2.322
H -1.008 -2.042 -2.134
N 2.009 -0.072 0.683
H 2.712 -0.503 1.269
H 1.866 1.748 1.810
C -1.725 0.782 -0.865
C -0.753 0.492 0.230
C -0.621 -0.202 -1.100
H -1.608 -1.989 -0.477
H -1.149 -0.143 1.022
O 0.429 -2.307 -0.719
N 0.219 1.476 0.603
C -0.781 -1.691 -1.128
Cl -3.392 0.261 -0.690

Structure: NCN[C@H]1[C@H](Cl)[C@@H]1CO

39
C15H21NOS
H -1.329 -0.606 -3.960
H 3.466 1.154 4.189
C -2.973 0.346 -1.932
H -3.154 0.004 -2.952
H -1.603 -2.035 -2.328
H 3.117 -1.246 1.809
H -0.568 2.042 1.490
H -1.302 -2.523 0.668
C 1.600 2.208 4.092
H 1.309 1.060 -1.389
H 0.415 -0.924 -3.938
N 1.140 0.351 0.362
C 1.273 0.961 1.633
C 0.295 1.833 2.109
H 0.631 -1.431 -1.544
H -0.194 0.663 -4.434
H -0.293 3.144 3.700
C -1.374 -2.838 -0.373
C 0.460 2.458 3.340
C -0.220 -0.791 -1.286
H -0.745 -0.309 0.844
C 2.576 1.342 3.604
H 1.739 2.692 5.048
H -0.487 -3.428 -0.606
H 3.769 0.049 0.826
H -3.843 0.926 -1.626
C 2.438 0.715 2.370
C -1.499 -1.644 -1.313
H -3.621 -1.500 -1.063
C -0.354 -0.172 -3.756
H 4.372 -0.198 2.475
H -2.721 -0.471 0.033
H -2.245 -3.487 -0.459
C 0.039 -0.228 0.087
S -1.590 1.516 -1.929
C -2.758 -0.833 -0.997
C 3.487 -0.220 1.843
C -0.222 0.343 -2.335
O 0.969 1.075 -2.300

Structure: Cc1ccccc1/N=C/[C@H]1[C@@H](C)CCS[C@@]1(C)O